Distorted molecules: calculated positions (Å) and forces (kJ/mol/Å, ±0.9); atoms in the order of the SMILES, hydrogens last

# C[Si](C)(C)CC[C@@H](Br)CC(=O)O

Energy above the relaxed shape: 102.2 kJ/mol

29
positions, forces
C 2.539 -1.610 2.117 360.2 -93.2 474.8
Si 1.558 -1.365 0.821 -604.9 149.1 -797.8
C 0.029 -2.575 0.670 102.0 29.8 73.9
C 2.399 -1.518 -0.939 22.1 -6.9 129.7
C 0.722 0.407 0.743 75.0 -69.9 67.8
C -0.277 0.746 -0.360 20.0 -37.9 -0.4
C -0.845 2.152 -0.275 2.7 -0.6 5.5
Br 0.566 3.467 -0.625 0.6 1.8 -0.7
C -1.965 2.408 -1.266 1.7 -5.2 -1.3
C -3.225 1.675 -0.885 2.6 3.4 -2.1
O -3.435 1.137 0.170 -1.6 -1.6 2.9
O -4.134 1.714 -1.878 -0.6 -0.4 -1.2
H 3.362 -0.894 2.134 4.3 -5.1 10.3
H 1.987 -1.506 3.052 10.9 -2.1 5.8
H 2.971 -2.613 2.098 5.7 5.2 10.8
H -0.621 -2.467 -0.201 32.9 28.4 -0.1
H -0.590 -2.457 1.562 -10.6 -12.1 2.2
H 0.416 -3.595 0.667 -12.6 -15.0 2.2
H 1.765 -1.386 -1.816 -23.2 4.3 35.4
H 2.849 -2.510 -1.006 12.8 -4.4 -14.3
H 3.203 -0.783 -0.996 12.4 -1.2 -12.6
H 0.238 0.533 1.717 -8.0 18.4 3.7
H 1.552 1.118 0.719 -3.0 16.7 1.8
H 0.175 0.617 -1.347 -0.4 -1.9 0.9
H -1.129 0.064 -0.300 0.0 -1.6 -0.2
H -1.178 2.371 0.736 0.0 0.6 0.5
H -2.213 3.468 -1.311 -0.3 1.0 0.7
H -1.671 2.114 -2.275 -0.3 0.4 1.6
H -4.917 1.256 -1.548 0.1 -0.1 0.0

# C[C@@H](N=[N+]=[N-])B(O)O

Energy above the relaxed shape: 70.6 kJ/mol

14
positions, forces
C 1.377 -0.555 0.017 -226.3 -89.8 142.4
C 0.023 0.234 0.340 237.5 -31.7 -33.2
N -0.133 1.247 -0.739 92.3 131.4 -26.0
N 0.820 2.096 -0.842 -535.0 -529.9 137.1
N 1.512 2.928 -0.952 370.9 400.1 -79.8
B -1.227 -0.759 0.275 54.9 262.7 -16.7
O -1.312 -1.721 1.200 353.8 154.3 49.8
O -2.220 -0.454 -0.604 -24.1 40.8 -42.7
H 1.300 -1.055 -0.939 20.4 22.4 -29.1
H 2.208 0.083 0.132 97.5 74.3 -29.8
H 1.477 -1.341 0.780 4.5 14.3 -19.0
H 0.201 0.731 1.335 -51.4 -43.1 -78.2
H -2.073 -2.147 1.035 -414.5 -273.6 -39.2
H -2.093 0.416 -1.064 19.4 -132.3 64.6

# [N-]=[N+]=N/C=C/C(=O)O

Energy above the relaxed shape: 173.2 kJ/mol

11
positions, forces
N 2.848 -1.744 -2.351 -304.0 233.9 109.0
N 1.939 -1.084 -1.995 635.9 -472.1 -237.8
N 0.995 -0.425 -1.718 -86.6 150.5 -394.1
C 0.594 -0.386 -0.517 -714.9 506.8 578.9
C -0.569 0.531 -0.151 543.5 -488.0 -22.5
C -0.935 0.467 1.267 -364.6 374.7 -536.8
O -0.440 -0.048 2.157 242.3 -252.8 427.3
O -2.097 1.254 1.342 48.6 -54.8 424.7
H 1.018 -0.854 0.329 79.5 -81.7 47.8
H -1.105 1.045 -0.882 -71.2 73.8 -79.7
H -2.220 1.277 2.394 -8.4 9.7 -316.9

# Nc1ccc(C/C(=N\O)c2ccc(Cl)cc2)cc1

Energy above the relaxed shape: 525.9 kJ/mol

31
positions, forces
N 2.220 -0.854 4.190 400.5 98.3 85.3
C 1.738 -0.991 2.902 620.5 172.5 95.0
C 0.543 -1.320 2.532 -511.9 -174.7 93.6
C 0.145 -1.350 1.190 -296.4 -121.5 150.9
C 0.977 -1.051 0.183 63.3 -63.6 -46.1
C 0.606 -1.232 -1.245 -384.8 62.7 -42.7
C -1.033 -0.641 -1.379 750.0 199.1 -7.2
N -1.966 -1.421 -1.400 -407.8 -126.5 -36.4
O -1.646 -2.760 -1.357 -27.3 -133.9 7.5
C -1.087 0.871 -1.567 -345.1 -452.2 -46.1
C -0.174 1.771 -1.132 258.9 -1087.5 155.4
C -0.503 2.923 -1.326 238.3 1627.6 -4.4
C -1.592 3.501 -1.914 -176.4 -380.6 65.7
Cl -2.005 5.106 -1.954 14.1 141.2 -13.6
C -2.570 2.515 -2.202 -269.9 714.4 -283.3
C -2.317 1.257 -2.139 -43.7 -719.5 -39.0
C 2.240 -0.679 0.619 14.8 20.8 -194.2
C 2.654 -0.640 1.920 1.7 60.8 -273.9
H 1.791 -1.449 4.793 -163.9 -175.5 221.8
H 3.328 -0.969 4.433 -359.6 44.2 -161.0
H -0.157 -1.620 3.385 60.4 42.1 -151.7
H -0.900 -1.693 1.020 85.5 32.8 -7.0
H 1.174 -0.651 -1.937 50.3 42.0 -30.0
H 0.465 -2.246 -1.651 58.6 22.7 64.6
H -2.490 -3.268 -1.447 92.4 116.3 14.6
H 0.688 1.333 -0.654 31.6 72.3 14.1
H 0.265 3.851 -1.018 -151.8 -244.5 -45.7
H -3.456 2.992 -2.721 56.1 -111.1 80.1
H -3.084 0.290 -2.527 220.4 323.1 126.6
H 2.875 -0.386 -0.208 63.0 8.1 29.2
H 3.633 -0.208 1.850 57.9 -9.5 177.7

# C=C/C=N/COC

Energy above the relaxed shape: 76.6 kJ/mol

16
positions, forces
C -2.192 -2.088 -0.381 96.6 -413.5 -438.6
C -1.105 -1.652 -1.019 -10.4 169.6 13.3
C -0.536 -0.359 -0.579 124.3 -1.7 51.0
N 0.491 0.118 -1.182 -10.7 20.3 5.1
C 1.049 1.385 -0.698 -108.8 -82.8 31.9
O 0.507 1.810 0.572 72.4 90.6 -249.0
C 1.253 1.235 1.528 17.1 -222.4 465.6
H -2.537 -1.712 0.474 -139.7 153.8 296.6
H -2.626 -3.057 -0.822 29.9 154.9 109.4
H -0.688 -2.080 -1.940 -27.3 9.5 56.2
H -0.868 0.157 0.362 -28.2 -67.4 -88.3
H 2.144 1.278 -0.677 -36.4 14.9 20.9
H 0.750 2.113 -1.417 -1.0 65.4 -45.6
H 1.081 0.129 1.595 24.6 47.0 -36.7
H 0.889 1.548 2.554 23.8 10.8 -111.9
H 2.347 1.353 1.588 -26.3 51.1 -80.1

# C[S@@](=O)/C=C\C=C\OC(F)(F)F

Energy above the relaxed shape: 86.6 kJ/mol

19
positions, forces
C -2.267 1.704 -2.569 0.1 1.0 2.9
S -1.311 0.179 -2.583 2.5 1.2 -4.7
O 0.115 0.576 -2.593 -0.4 -1.2 2.3
C -1.793 -0.344 -0.962 7.2 2.1 1.5
C -0.994 -0.577 0.090 -10.2 -4.8 9.6
C 0.440 -0.379 0.183 89.8 14.1 -2.3
C 1.059 -0.663 1.329 119.4 -23.3 128.4
O 2.488 -0.521 1.575 -592.0 243.0 -1057.4
C 2.962 -0.781 2.631 280.1 -166.8 666.3
F 4.256 -0.556 2.564 107.7 -1.7 59.5
F 2.764 -2.056 2.971 11.5 -94.8 83.4
F 2.445 -0.036 3.610 -7.8 30.2 123.1
H -2.121 2.172 -3.540 0.7 -1.4 0.9
H -3.319 1.475 -2.415 -1.2 0.0 -0.6
H -1.881 2.339 -1.774 -0.6 -0.6 -1.5
H -2.853 -0.563 -0.902 1.4 -0.1 2.1
H -1.478 -0.961 0.982 1.0 -0.5 0.4
H 0.988 -0.007 -0.668 -2.2 1.8 -6.4
H 0.562 -1.034 2.215 -7.0 1.5 -7.5